**Computed isomers (isolated molecules, 298.15 K)**

**C10H14O (±0.2 kcal/mol)**

isomer: relative enthalpy (kcal/mol)
C(=C\[C@H]1C[C@@H]1C1CC1)/[C@H]1CO1: 0.0
C(=C/[C@H]1C[C@@H]1C1CC1)/[C@H]1CO1: 0.5
C(=C/[C@H]1C[C@H]1C1CC1)/[C@H]1CO1: 1.6
C(=C/[C@@H]1CO1)/[C@H]1C[C@H]1C1CC1: 1.8

**C12H15NO (±0.6 kcal/mol)**

CC(C)(C)c1c[nH]c2cc(O)ccc12: 0.0
CC(C)(C)c1cccc2cc(O)[nH]c12: 1.8
CC(C)c1ccc2c(CO)c[nH]c2c1: 5.3
CC(C)(C)c1ccc2cc(N)oc2c1: 5.9
CC(C)c1c[nH]c2cc(CO)ccc12: 6.0
CC(C)(C)c1ccc2c(O)c[nH]c2c1: 6.3
COc1ccc2c(C(C)C)c[nH]c2c1: 12.3
COc1c[nH]c2cc(C(C)C)ccc12: 16.5

**C7H11NO4 (±0.2 kcal/mol)**

COC(=O)[C@H]1NC(=O)[C@H]1CCO: 0.0
COC(=O)[C@H]1NC(=O)[C@@H]1CCO: 0.0

**C6H8O5 (±0.5 kcal/mol)**

O=C(O)CC(=O)CC(=O)CO: 0.0
CC(=O)OC(=O)C(=O)CCO: 5.5
COC(=O)CC(=O)[C@H](O)C=O: 13.6
COCC(=O)/C=C(\O)C(=O)O: 15.2
O=C(O)[C@H](O)C(=O)C[C@@H]1CO1: 26.1